## Computed proton affinities (isolated molecules, 298.15 K, from a machine-learned potential, ±2 kJ/mol)

### COC(=O)CN=C=O

| ion formed | atom | proton affinity (kJ/mol) |
| --- | --- | --- |
| COC(=[OH+])CN=C=O | O | 813 |
| COC(=O)C[NH+]=C=O | N | 785 |
| C[OH+]C(=O)CN=C=O | O | 731 |

### CNC(=O)C(CCl)[N+](=O)[O-]

| ion formed | atom | proton affinity (kJ/mol) |
| --- | --- | --- |
| CNC(=[OH+])C(CCl)[N+](=O)[O-] | O | 847 |

### COP(=O)(O)OCCCO

| ion formed | atom | proton affinity (kJ/mol) |
| --- | --- | --- |
| COP(O)(=[OH+])OCCCO | O | 914 |

### CSCC=CCF

| ion formed | atom | proton affinity (kJ/mol) |
| --- | --- | --- |
| C[SH+]CC=CCF | S | 851 |